Computed geometry and vibrations of OB(O)[C@H]1CCCCOC1, C6H13BO3 (gas phase, Å, at the energy minimum):

23
C6H13BO3
H 0.9678 2.0616 -0.1430
H 0.3233 0.3717 1.3368
C 1.6322 0.5939 -1.6031
H -2.1950 0.5222 -0.3474
O -2.0128 -0.0265 2.6923
H 2.6458 0.9789 -1.7408
H 2.2396 -0.3183 0.2454
H 1.2771 0.2694 -2.5836
O -0.6323 1.3429 -1.2535
H 2.2315 -1.4035 -1.1272
H 0.8540 2.5844 -1.8231
C 1.6745 -0.5948 -0.6499
C 0.7273 1.7296 -1.1585
C -1.2253 0.9183 -0.0417
H -1.3340 -2.6389 1.0496
H 0.4949 -2.0628 0.3279
B -1.4279 -0.8224 1.7534
H -2.6281 -0.5167 3.2422
O -1.7752 -2.1437 1.7404
H -0.3094 -1.3522 -1.0671
C -0.4285 -0.1473 0.7318
H -1.4096 1.7734 0.6156
C 0.3103 -1.1194 -0.1965

Frequencies (harmonic, cm-1): 32, 84, 148, 171, 215, 246, 318, 336, 394, 410, 467, 518, 541, 552, 589, 662, 784, 815, 839, 899, 911, 927, 960, 1020, 1020, 1037, 1050, 1090, 1127, 1140, 1151, 1216, 1230, 1270, 1276, 1323, 1331, 1341, 1373, 1385, 1392, 1405, 1410, 1422, 1432, 1477, 1489, 1497, 1508, 1514, 3002, 3007, 3013, 3017, 3018, 3030, 3054, 3065, 3074, 3078, 3084, 3851, 3878
Zero-point energy: 125.7 kcal/mol
Entropy at 298.15 K (vibrations below 60 cm^-1 counted as 60): 408.3 J/(mol K)
Rotational constants (GHz): 2.411, 0.839, 0.693